Vibrations (calculated, gas phase, harmonic)

CC(=O)OCC(=O)Nc1cccc(C(F)(F)F)c1, C11H10F3NO3

Harmonic vibrations (cm^-1): 7, 21, 38, 50, 58, 80, 104, 130, 140, 198, 213, 251, 292, 295, 330, 363, 367, 431, 452, 468, 529, 533, 588, 611, 620, 652, 657, 685, 708, 727, 758, 808, 818, 860, 893, 900, 939, 980, 1004, 1008, 1016, 1042, 1076, 1088, 1097, 1122, 1177, 1191, 1212, 1243, 1268, 1282, 1319, 1349, 1355, 1369, 1396, 1418, 1464, 1479, 1485, 1488, 1535, 1605, 1650, 1668, 1757, 1782, 3069, 3083, 3145, 3181, 3186, 3188, 3199, 3219, 3255, 3527
Zero-point energy: 536 kJ/mol
Entropy at 298.15 K (vibrations below 60 cm^-1 counted as 60): 555.9 J/(mol K)
Rotational constants (GHz): 0.683, 0.208, 0.170

C#Cc1cccc(NCC(=O)O)c1, C10H9NO2

Harmonic vibrations (cm^-1): 47, 52, 76, 131, 145, 149, 233, 244, 338, 365, 443, 466, 474, 528, 536, 564, 593, 614, 629, 653, 658, 663, 700, 747, 796, 869, 895, 907, 980, 986, 1012, 1034, 1105, 1155, 1180, 1189, 1209, 1249, 1284, 1323, 1334, 1358, 1421, 1470, 1500, 1513, 1553, 1633, 1654, 1824, 2164, 2985, 3061, 3176, 3197, 3206, 3216, 3463, 3593, 3774
Zero-point energy: 445 kJ/mol
Entropy at 298.15 K (vibrations below 60 cm^-1 counted as 60): 455.4 J/(mol K)
Rotational constants (GHz): 1.586, 0.381, 0.309

CC(=O)NCC(=O)C[C@H](O)c1ccc(N)cc1, C12H16N2O3

Harmonic vibrations (cm^-1): 30, 32, 43, 56, 60, 80, 104, 146, 168, 195, 227, 230, 244, 294, 318, 354, 383, 411, 425, 451, 454, 484, 525, 530, 557, 581, 617, 647, 650, 674, 690, 756, 777, 831, 834, 849, 860, 897, 952, 965, 973, 992, 1010, 1030, 1034, 1059, 1072, 1101, 1137, 1148, 1178, 1193, 1205, 1220, 1242, 1257, 1282, 1312, 1317, 1349, 1358, 1370, 1391, 1409, 1443, 1470, 1478, 1480, 1482, 1496, 1548, 1558, 1634, 1660, 1678, 1739, 1754, 3012, 3057, 3059, 3069, 3080, 3126, 3139, 3153, 3156, 3170, 3182, 3199, 3557, 3614, 3651, 3753
Zero-point energy: 714 kJ/mol
Entropy at 298.15 K (vibrations below 60 cm^-1 counted as 60): 557.9 J/(mol K)
Rotational constants (GHz): 0.571, 0.458, 0.306

O=c1ccoc(F)c1, C5H3FO2

Harmonic vibrations (cm^-1): 155, 206, 371, 408, 490, 522, 546, 662, 723, 766, 825, 863, 942, 957, 962, 1062, 1219, 1256, 1280, 1424, 1430, 1641, 1711, 1739, 3230, 3246, 3256
Zero-point energy: 191 kJ/mol
Entropy at 298.15 K (vibrations below 60 cm^-1 counted as 60): 327.8 J/(mol K)
Rotational constants (GHz): 4.077, 1.867, 1.281

NC(=O)[C@]12CCOC[C@]1(/N=C/c1ccnc3c(O)cccc13)CC2, C18H19N3O3

Harmonic vibrations (cm^-1): 7, 34, 44, 64, 82, 104, 141, 158, 175, 181, 222, 230, 257, 275, 286, 293, 312, 326, 350, 375, 405, 413, 430, 464, 472, 483, 508, 529, 542, 551, 561, 571, 592, 610, 616, 649, 659, 682, 703, 747, 759, 779, 805, 816, 831, 835, 871, 880, 889, 890, 913, 917, 919, 951, 960, 978, 982, 990, 1000, 1048, 1050, 1073, 1092, 1098, 1103, 1126, 1148, 1177, 1184, 1189, 1192, 1213, 1231, 1238, 1240, 1262, 1267, 1282, 1288, 1298, 1304, 1314, 1352, 1370, 1372, 1377, 1390, 1404, 1409, 1443, 1471, 1478, 1484, 1496, 1506, 1508, 1517, 1557, 1613, 1624, 1636, 1681, 1689, 1747, 2992, 3058, 3061, 3073, 3075, 3090, 3109, 3127, 3127, 3140, 3165, 3175, 3190, 3211, 3213, 3217, 3602, 3654, 3739
Zero-point energy: 919 kJ/mol
Entropy at 298.15 K (vibrations below 60 cm^-1 counted as 60): 600.3 J/(mol K)
Rotational constants (GHz): 0.674, 0.110, 0.104

NC(=O)[C@]12CCOC[C@]1(/N=C\c1ccnc3c(O)cccc13)CC2, C18H19N3O3

Harmonic vibrations (cm^-1): 15, 42, 52, 58, 101, 113, 142, 154, 174, 208, 226, 249, 273, 278, 298, 304, 325, 343, 359, 382, 404, 424, 451, 468, 474, 477, 505, 519, 539, 555, 570, 590, 609, 621, 633, 646, 674, 700, 710, 761, 765, 800, 806, 815, 822, 836, 859, 876, 877, 890, 895, 899, 919, 943, 954, 962, 980, 981, 987, 1027, 1057, 1065, 1072, 1097, 1100, 1118, 1153, 1166, 1187, 1192, 1195, 1220, 1232, 1244, 1248, 1261, 1271, 1276, 1284, 1291, 1300, 1318, 1330, 1374, 1376, 1380, 1396, 1400, 1413, 1438, 1465, 1468, 1486, 1488, 1501, 1508, 1518, 1553, 1615, 1628, 1637, 1679, 1683, 1740, 3028, 3062, 3068, 3080, 3086, 3092, 3113, 3126, 3143, 3145, 3175, 3176, 3188, 3205, 3214, 3229, 3609, 3664, 3749
Zero-point energy: 920 kJ/mol
Entropy at 298.15 K (vibrations below 60 cm^-1 counted as 60): 592.8 J/(mol K)
Rotational constants (GHz): 0.579, 0.138, 0.130